A relaxed molecule, calculated positions (Å). Atoms in the order of the SMILES, hydrogens last

# CC[C@@H]1CC[C@H](COC)C1=O

atom x y z
C1 -0.454 0.455 2.852
C2 -0.440 1.211 1.533
C3 0.943 1.233 0.861
C4 0.950 2.074 -0.418
C5 0.398 1.133 -1.501
C6 1.010 -0.225 -1.156
C7 0.198 -1.446 -1.516
O8 -1.074 -1.326 -0.916
C9 -1.839 -2.496 -1.096
C10 1.268 -0.162 0.353
O11 1.668 -1.091 1.012
H12 -1.449 0.468 3.294
H13 -0.154 -0.582 2.711
H14 0.238 0.904 3.564
H15 -0.743 2.248 1.691
H16 -1.166 0.769 0.847
H17 1.691 1.545 1.590
H18 1.974 2.360 -0.668
H19 0.366 2.987 -0.316
H20 -0.686 1.072 -1.429
H21 0.650 1.463 -2.507
H22 1.996 -0.324 -1.622
H23 0.091 -1.538 -2.605
H24 0.707 -2.339 -1.140
H25 -1.987 -2.708 -2.159
H26 -2.805 -2.330 -0.628
H27 -1.353 -3.357 -0.630